# Computed electron affinities of radicals (gas phase, 298.15 K, ±0.5 kcal/mol)

radical: anion; electron affinity (kcal/mol)
- O=C([CH]O)NCO: O=C([CH-]O)NCO; 34.4
- CCNC(=O)[C](CCN)c1ccccc1: CCNC(=O)[C-](CCN)c1ccccc1; 42.9
- C#C[CH]C(=O)OCC(C)C: C#C[CH-]C(=O)OCC(C)C; 48.0
- COCC([O])CP(C)(C)=O: COCC([O-])CP(C)(C)=O; 61.2
- [O]CC(=O)NCO: O=C(C[O-])NCO; 67.7
- CC[N]C(=O)C(CCN)c1ccccc1: CC[N-]C(=O)C(CCN)c1ccccc1; 70.0
- [O]CNC(=O)CO: O=C(CO)NC[O-]; 70.6
- [O]c1ccncc1Cc1ccccc1: [O-]c1ccncc1Cc1ccccc1; 71.3
- [C]#CCC(=O)OCC(C)C: [C-]#CCC(=O)OCC(C)C; 74.6
- O=C(CO)[N]CO: O=C(CO)[N-]CO; 78.6
- OC1CC2=C1[N]N=N2: OC1Cc2nn[n-]c21; 81.1
- Cc1nncn1C([NH])=O: Cc1nncn1C([NH-])=O; 90.8